Tautomeric equilibria (computed, gas phase, 298.15 K, from a machine-learned potential, ±0.03 eV):

| tautomer A | tautomer B | ΔH (A to B) (eV) | ΔG (A to B) (eV) |
| --- | --- | --- | --- |
| CC(=O)N=c1[nH][nH]cc1OC(F)(F)F | CC(=O)Nc1n[nH]cc1OC(F)(F)F | -0.726 | -0.725 |
| CC(O)=Nc1[nH]ncc1OC(F)(F)F | CC(=O)Nc1n[nH]cc1OC(F)(F)F | -0.311 | -0.336 |
| C=C(O)NC1=NN=CC1OC(F)(F)F | CC(=O)Nc1n[nH]cc1OC(F)(F)F | -1.607 | -1.628 |
| CC(O)=Nc1n[nH]cc1OC(F)(F)F | CC(=O)Nc1n[nH]cc1OC(F)(F)F | -0.209 | -0.225 |
| C=C(O)Nc1nc(C(=O)O)cnc1B(O)O | CC(=O)Nc1nc(C(=O)O)cnc1B(O)O | -0.945 | -0.970 |
| CC(=O)N=c1[nH]c(C(=O)O)cnc1B(O)O | CC(=O)Nc1nc(C(=O)O)cnc1B(O)O | -0.282 | -0.310 |
| C=C(O)N=c1[nH]c(C(=O)O)cnc1B(O)O | CC(=O)Nc1nc(C(=O)O)cnc1B(O)O | -1.262 | -1.305 |
| CC(O)=Nc1nc(C(=O)O)cnc1B(O)O | CC(=O)Nc1nc(C(=O)O)cnc1B(O)O | -0.190 | -0.227 |
| CC(=O)Nc1nc2cc[nH]c(CN)c-2n1 | CC(=O)Nc1nc2ccnc(CN)c2[nH]1 | -0.285 | -0.301 |
| CC(=O)N=c1nc2cc[nH]c(CN)c-2[nH]1 | CC(=O)Nc1nc2ccnc(CN)c2[nH]1 | -0.849 | -0.849 |
| C=C(O)Nc1nc2cc[nH]c(CN)c-2n1 | CC(=O)Nc1nc2ccnc(CN)c2[nH]1 | -1.056 | -1.095 |
| C=C(O)N=c1nc2cc[nH]c(CN)c-2[nH]1 | CC(=O)Nc1nc2ccnc(CN)c2[nH]1 | -1.624 | -1.654 |